# Conformers, calculated (gas phase, atoms numbered as in the SMILES, hydrogens last, machine-learned potential, ±0.004 eV)

## CO[C@H]1C[C@H](N(C)[C@@]2(O)O[C@@H]3CCCC[C@]3(C(F)F)CS2)CN1

conformer,shape,ΔE (eV)
1,C1-O2-C3-C4 180°; C4-C5-N6-C7 -77°; C5-N6-C8-O9 -59°; N6-C8-O9-H34 -57°; C15-C16-C17-F18 -64°,0.000
2,C1-O2-C3-C4 180°; C4-C5-N6-C7 -49°; C5-N6-C8-O9 54°; N6-C8-O9-H34 45°; C15-C16-C17-F18 -62°,0.099
3,C1-O2-C3-C4 180°; C4-C5-N6-C7 -50°; C5-N6-C8-O9 -78°; N6-C8-O9-H34 63°; C15-C16-C17-F18 58°,0.193
4,C1-O2-C3-C4 179°; C4-C5-N6-C7 180°; C5-N6-C8-O9 -45°; N6-C8-O9-H34 -172°; C15-C16-C17-F18 66°,0.222
5,C1-O2-C3-C4 180°; C4-C5-N6-C7 -52°; C5-N6-C8-O9 -85°; N6-C8-O9-H34 63°; C15-C16-C17-F18 -61°,0.269

## O=S(=O)(N/C(=C/c1cnns1)c1ncon1)C1CCCCCC1

conformer,shape,ΔE (eV)
1,O1-S2-N4-C5 -166°; S2-N4-C5-C6 -41°; C5-C6-C7-C8 116°; N4-C5-C12-N13 -13°; O1-S2-C17-C18 -71°; hydrogen bond N4-H···N13 2.20 Å,0.000
2,O1-S2-N4-C5 3°; S2-N4-C5-C6 -125°; C5-C6-C7-C8 48°; N4-C5-C12-N13 -145°; O1-S2-C17-C18 65°,0.056
3,O1-S2-N4-C5 20°; S2-N4-C5-C6 12°; C5-C6-C7-C8 46°; N4-C5-C12-N13 -12°; O1-S2-C17-C18 -61°; hydrogen bond N4-H···N13 2.13 Å,0.071
4,O1-S2-N4-C5 -58°; S2-N4-C5-C6 57°; C5-C6-C7-C8 36°; N4-C5-C12-N13 -18°; O1-S2-C17-C18 -52°,0.097
5,O1-S2-N4-C5 -155°; S2-N4-C5-C6 -94°; C5-C6-C7-C8 -36°; N4-C5-C12-N13 26°; O1-S2-C17-C18 73°,0.118

## O=C(N[SiH3])Nc1ccc(F)cc1

conformer,shape,ΔE (eV)
1,O1-C2-N3-Si4 1°; O1-C2-N5-C6 1°; C2-N5-C6-C7 171°,0.000
2,O1-C2-N3-Si4 -1°; O1-C2-N5-C6 177°; C2-N5-C6-C7 59°,0.003
3,O1-C2-N3-Si4 157°; O1-C2-N5-C6 2°; C2-N5-C6-C7 -22°,0.083

## OCc1ccc([C@](O)(F)C(F)(F)F)cn1

conformer,shape,ΔE (eV)
1,H16-O1-C2-C3 -4°; O1-C2-C3-C4 -177°; C5-C6-C7-O8 155°; C6-C7-O8-H21 174°; C6-C7-C10-F11 -177°; hydrogen bond O1-H···N15 1.98 Å,0.000
2,H16-O1-C2-C3 4°; O1-C2-C3-C4 176°; C5-C6-C7-O8 -31°; C6-C7-O8-H21 175°; C6-C7-C10-F11 -58°; hydrogen bond O1-H···N15 1.99 Å,0.001
3,H16-O1-C2-C3 -179°; O1-C2-C3-C4 0°; C5-C6-C7-O8 -31°; C6-C7-O8-H21 175°; C6-C7-C10-F11 -177°,0.070

## CN(CO)[C@H]1CC[C@H](CCCc2ccccc2)[C@]2(Cl)S[C@H](N)O[C@@H]12

conformer,shape,ΔE (eV)
1,C1-N2-C3-O4 68°; N2-C3-O4-H30 84°; C1-N2-C5-C6 70°; C7-C8-C9-C10 156°; C8-C9-C10-C11 170°; hydrogen bond O4-H···O23 2.08 Å,0.000
2,C1-N2-C3-O4 68°; N2-C3-O4-H30 83°; C1-N2-C5-C6 71°; C7-C8-C9-C10 55°; C8-C9-C10-C11 176°; hydrogen bond O4-H···O23 2.07 Å,0.076
3,C1-N2-C3-O4 -71°; N2-C3-O4-H30 -60°; C1-N2-C5-C6 65°; C7-C8-C9-C10 65°; C8-C9-C10-C11 65°,0.158
4,C1-N2-C3-O4 69°; N2-C3-O4-H30 84°; C1-N2-C5-C6 68°; C7-C8-C9-C10 139°; C8-C9-C10-C11 64°; hydrogen bond O4-H···O23 2.09 Å,0.193
5,C1-N2-C3-O4 72°; N2-C3-O4-H30 49°; C1-N2-C5-C6 153°; C7-C8-C9-C10 155°; C8-C9-C10-C11 172°,0.220

## CN(CO)[C@H]1CC[C@H](CCCc2ccccc2)[C@@]2(Cl)S[C@@H](N)O[C@H]12

conformer,shape,ΔE (eV)
1,C1-N2-C3-O4 -55°; N2-C3-O4-H30 -52°; C1-N2-C5-C6 -74°; C7-C8-C9-C10 178°; C8-C9-C10-C11 -174°; N2 on C5 equatorial; C9 on C8 equatorial; Cl19 on C18 axial; S20 on C18 equatorial; O23 on C24 equatorial; hydrogen bond O4-H···O23 1.92 Å,0.000
2,C1-N2-C3-O4 63°; N2-C3-O4-H30 79°; C1-N2-C5-C6 78°; C7-C8-C9-C10 69°; C8-C9-C10-C11 178°; N2 on C5 equatorial; C9 on C8 equatorial; Cl19 on C18 axial; S20 on C18 equatorial; O23 on C24 equatorial; hydrogen bond O4-H···O23 2.00 Å,0.067
3,C1-N2-C3-O4 54°; N2-C3-O4-H30 32°; C1-N2-C5-C6 145°; C7-C8-C9-C10 178°; C8-C9-C10-C11 -171°; N2 on C5 equatorial; C9 on C8 equatorial; Cl19 on C18 axial; S20 on C18 equatorial; O23 on C24 equatorial; hydrogen bond O4-H···O23 1.93 Å,0.113
4,C1-N2-C3-O4 -54°; N2-C3-O4-H30 -53°; C1-N2-C5-C6 -74°; C7-C8-C9-C10 103°; C8-C9-C10-C11 -63°; N2 on C5 equatorial; C9 on C8 equatorial; Cl19 on C18 axial; S20 on C18 equatorial; O23 on C24 equatorial; hydrogen bond O4-H···O23 1.91 Å,0.120
5,C1-N2-C3-O4 -118°; N2-C3-O4-H30 -68°; C1-N2-C5-C6 37°; C7-C8-C9-C10 68°; C8-C9-C10-C11 78°; N2 on C5 equatorial; C9 on C8 equatorial; Cl19 on C18 axial; S20 on C18 equatorial; O23 on C24 equatorial; hydrogen bond O4-H···O23 2.03 Å,0.157